# Reaction energies (computed, gas phase, 298.15 K, from a machine-learned potential, ±0.7 kcal/mol)

| reaction | type | heat of reaction (kcal/mol) | Gibbs energy of reaction (kcal/mol) |
| --- | --- | --- | --- |
| OCc1ccc(C2CO2)[nH]1 + ClCl = OCc1cc(Cl)c(C2CO2)[nH]1 + Cl | chlorination of the aromatic ring | -27.6 | -27.2 |
| OCc1ccc(C2CO2)[nH]1 + ClCl = OCc1[nH]c(C2CO2)cc1Cl + Cl | chlorination of the aromatic ring | -27.7 | -27.3 |